Proton affinities of OB(O)c1cncnc1 (calculated, isolated molecules, 298.15 K, from a machine-learned potential, ±0.02 eV)

ion formed: atom | proton affinity (eV)
- OB(O)c1cnc[nH+]c1: N | 9.518